Geometry, computed (isolated molecules, Å, at the energy minimum)

52
C20H29N3
C -1.6325 0.1072 -3.1125
C -1.8508 0.7964 1.8291
N -1.4723 -0.0925 0.7391
C 1.5466 1.3632 1.2114
C -0.1612 -0.2170 -3.3092
H 1.7921 2.2691 1.7688
C 2.6597 -0.4538 -0.1378
C -1.8001 -1.4198 0.9344
H -1.4092 -4.6297 -0.0449
C -2.0409 -0.1564 -1.6674
C 0.6752 0.6720 -2.4031
H 1.1373 -1.5773 -1.1653
H 3.2234 -1.3710 0.0365
H 0.0184 -1.2725 -3.0824
N -2.9694 -3.0638 2.3069
H -0.7076 -2.3817 -0.6829
N -2.5289 -4.0776 1.5662
H 0.1313 -0.0660 -4.3493
H -0.2865 3.1402 0.8774
H 4.8079 0.6353 2.9680
H 1.7409 0.5227 -2.5911
C -1.3554 -2.5000 0.1672
C -1.7481 -3.7787 0.5311
C -2.6306 -1.8152 2.0136
H 4.1541 -0.6878 4.0810
H -2.0978 -1.2320 -1.5423
C 4.0478 -0.1069 3.1763
C -1.1253 0.4846 -0.6013
H 3.6665 1.1302 0.9259
H 0.4675 1.7155 -2.6615
H 1.8165 2.1113 -0.7542
C 1.1957 -0.7829 -0.4187
H -1.8066 1.1493 -3.3916
H -2.2593 -0.4974 -3.7692
H -2.3201 2.2549 -0.0827
H 0.7515 -1.1721 0.4974
C 2.8009 0.4817 1.0824
C -0.1611 2.7411 -0.1299
H -3.0662 -1.0887 2.6806
H -1.3283 1.7380 1.7462
C 0.9862 1.7147 -0.1620
H -2.9263 0.9975 1.8660
C 3.0232 -0.2912 2.3450
C 0.4278 0.4611 -0.8954
H 2.2741 -1.0425 2.5830
H 0.0545 3.5961 -0.7693
H -1.5958 2.2711 -1.6623
H -3.0511 0.2178 -1.4795
H -1.5538 0.3495 2.7765
H 3.1062 0.0196 -1.0143
H 0.7908 0.8314 1.7943
C -1.4109 2.0030 -0.6243
SMILES: C=C[C@H]1CC[C@@]23CCCC[C@]2(N(C)c2ccnnc2)CC[C@H]3C1

16
C4H7NO4
O 1.6591 0.1828 -0.8511
O -0.6571 0.2321 2.1629
H 0.5073 1.8466 -1.1212
H 1.8221 -0.8990 0.9097
H -0.4312 -1.7846 0.7060
O -1.5527 0.3314 -1.1704
C 0.6734 1.0709 -0.3793
H -2.0853 1.1070 -0.9532
C 1.4609 -1.0195 -0.1156
N -1.2112 0.6088 1.1477
C -0.5931 0.1992 -0.1896
H 2.0189 -1.8082 -0.6099
O -2.1814 1.3512 1.0989
H -0.3564 -1.7047 -1.0687
C -0.0490 -1.2256 -0.1425
H 0.9757 1.5116 0.5763
SMILES: O=[N+]([O-])[C@]1(O)CCOC1